Calculated bonds broken and formed (isolated molecules, 298.15 K, bond dissociation enthalpies in kJ/mol, from a machine-learned potential, ±3 kJ/mol)

CSCOC(=O)C(N)S(C)(=O)=O + C -> CCOC(=O)C(N)S(C)(=O)=O + CS; broken C-S in CSCOC(=O)C(N)S(C)(=O)=O 315.5, C-H in C 438.0; formed C-C in CCOC(=O)C(N)S(C)(=O)=O 383.4, S-H in CS 360.3; ΔH 753.5 - 743.7 = 9.8 kJ/mol

COc1ncncc1C(C)c1cncc2nnc(O)cc12 + Cl -> COc1ncncc1C(C)(Cl)c1cncc2nnc(O)cc12 + [H][H]; broken C-H in COc1ncncc1C(C)c1cncc2nnc(O)cc12 359.1, Cl-H in Cl 431.1; formed C-Cl in COc1ncncc1C(C)(Cl)c1cncc2nnc(O)cc12 280.0, H-H in [H][H] 435.4; ΔH 790.2 - 715.4 = 74.8 kJ/mol